Calculated positions (Å), a relaxed molecule. Atoms in the order of the SMILES, hydrogens last

23
C7H9F3O4
C -2.706 -0.817 2.426
C -1.393 -0.967 2.278
C -0.595 -0.054 1.418
O 0.020 -0.811 0.388
C -0.116 -0.345 -0.885
O -0.774 0.604 -1.195
C 0.694 -1.227 -1.812
O 0.590 -0.867 -3.150
C 1.329 0.301 -3.459
O 0.438 0.495 2.229
C 0.968 1.662 1.820
F 1.861 2.038 2.714
F 0.051 2.623 1.704
F 1.577 1.564 0.633
H -3.280 -1.491 3.042
H -3.236 -0.014 1.932
H -0.844 -1.762 2.765
H -1.197 0.736 0.977
H 0.326 -2.247 -1.704
H 1.732 -1.211 -1.456
H 1.223 0.465 -4.527
H 2.387 0.158 -3.219
H 0.946 1.168 -2.920

Bonds of each atom but hydrogen, with their lengths:
C1: C2 1.330, H15 1.079, H16 1.082
C2: C1 1.330, C3 1.487, H17 1.082
C3: C2 1.487, O4 1.419, O10 1.423, H18 1.087
O4: C3 1.419, C5 1.362
C5: O4 1.362, O6 1.196, C7 1.514
O6: C5 1.196
C7: C5 1.514, O8 1.389, H19 1.090, H20 1.097
O8: C7 1.389, C9 1.416
C9: O8 1.416, H21 1.086, H22 1.094, H23 1.090
O10: C3 1.423, C11 1.345
C11: O10 1.345, F12 1.318, F13 1.333, F14 1.338
F12: C11 1.318
F13: C11 1.333
F14: C11 1.338

Double bonds: C1=C2, C5=O6

C3 [C@H]: H18, O4, O10 anticlockwise seen from C2

SMILES: C=C[C@H](OC(=O)COC)OC(F)(F)F